Geometry and vibrations of C#C/C(=C\C(C)(C)C)C1CC1, C11H16, computed (gas phase, Å, at the energy minimum)

27
C#C/C(=C\C(C)(C)C)C1CC1
H -0.696 -3.487 -2.074
C 3.038 -0.024 0.467
H -0.941 0.573 2.306
H 1.227 -4.117 -0.555
C 0.677 -2.034 -1.122
H -2.372 1.890 -0.884
H 0.465 -3.137 0.782
C -0.634 1.392 0.319
C 0.606 -3.279 -0.279
C -0.541 -2.904 -1.180
H -0.460 2.273 2.284
H 1.348 -2.091 -1.970
C -2.098 1.808 0.169
C 0.657 -0.700 -0.452
H -2.268 2.776 0.640
H 0.001 2.542 -1.408
C 0.247 2.450 -0.350
H 4.002 0.234 0.830
C -0.458 0.043 -0.349
H 0.737 1.011 1.968
H 1.303 2.199 -0.266
H -1.349 -0.378 -0.805
C 1.931 -0.293 0.065
C -0.300 1.303 1.811
H -2.761 1.080 0.639
H 0.084 3.419 0.124
H -1.444 -2.549 -0.707

Harmonic vibrations (cm^-1): 50, 62, 109, 132, 148, 206, 228, 239, 274, 296, 309, 339, 364, 389, 411, 470, 503, 571, 622, 646, 656, 769, 772, 802, 837, 875, 902, 942, 951, 953, 965, 984, 1052, 1053, 1058, 1080, 1093, 1134, 1168, 1202, 1231, 1247, 1262, 1294, 1365, 1399, 1400, 1412, 1430, 1472, 1485, 1493, 1495, 1509, 1512, 1515, 1526, 1669, 2149, 3024, 3029, 3032, 3098, 3102, 3102, 3109, 3128, 3133, 3146, 3149, 3151, 3156, 3234, 3246, 3460
Zero-point energy: 621 kJ/mol
Entropy at 298.15 K (vibrations below 60 cm^-1 counted as 60): 456.7 J/(mol K)
Rotational constants (GHz): 1.568, 0.762, 0.599